Geometry, computed (isolated molecules, Å, at the energy minimum)

CCC(C)(C)c1cnnc(NC(=O)Nc2ccc(F)c(Br)c2)c1, C16H18BrFN4O

41
CCC(C)(C)c1cnnc(NC(=O)Nc2ccc(F)c(Br)c2)c1 C16H18BrFN4O
H 0.636 -1.442 3.844
H -2.399 -2.389 0.516
C 1.146 2.265 -3.466
C -1.917 -0.648 3.959
Br 3.681 4.927 -5.366
N -0.537 -0.102 -0.816
H -2.155 -1.054 4.943
N -1.426 -1.086 -0.684
C 1.465 2.083 -1.031
N 1.019 1.377 0.099
C -2.379 -2.881 2.982
C 0.656 -3.382 2.922
H -3.337 -2.512 2.613
C 1.522 3.224 -6.043
C -1.043 -1.164 1.698
C 0.098 0.360 0.257
C 2.153 3.196 -3.717
H -2.056 -3.695 2.337
H -0.447 1.100 -4.317
H 0.196 0.976 -2.128
H 0.049 -4.284 2.858
H -2.543 -3.288 3.980
C 0.522 2.298 -5.800
H 1.593 -3.652 3.407
H 2.783 3.548 -2.917
H 0.407 0.268 2.388
H 1.484 1.705 0.927
H -0.098 1.966 -6.620
C -1.667 -1.596 0.512
H -0.299 -2.641 4.704
C 2.331 3.670 -5.012
F 1.697 3.684 -7.286
C -1.348 -1.756 3.065
C -0.048 -2.282 3.703
C 0.335 1.821 -4.514
H -1.202 0.163 4.093
H 0.890 -3.061 1.906
O 2.307 2.945 -0.871
H -2.829 -0.231 3.530
C -0.132 -0.147 1.547
N 0.892 1.717 -2.201

Rotational constants (GHz): 0.661, 0.062, 0.059

CCC(C)(C)c1nnco1, C7H12N2O

22
CCC(C)(C)c1nnco1 C7H12N2O
O 0.821 -1.846 -0.232
H -0.307 1.868 -1.184
H 1.261 2.153 -0.448
N 1.206 -0.336 -1.792
C 1.098 0.437 1.638
C 0.217 0.451 0.384
H 0.715 1.160 2.358
C 0.238 1.841 -0.244
H 1.102 -0.546 2.106
H 2.124 0.710 1.393
H -0.213 2.552 0.448
H -1.568 0.743 1.519
H -1.833 -0.710 -1.172
H -2.359 0.935 -0.837
C 0.764 -0.533 -0.597
C -2.193 -0.043 -0.388
N 1.597 -1.593 -2.283
H -3.156 -0.420 -0.048
H 1.509 -3.485 -1.325
H -1.159 -0.942 1.269
C -1.212 0.029 0.773
C 1.349 -2.423 -1.336

Rotational constants (GHz): 2.072, 1.069, 0.999

CC[C@@](C)(CC#N)c1cocc1S(N)(=O)=O, C10H14N2O3S

30
CC[C@@](C)(CC#N)c1cocc1S(N)(=O)=O C10H14N2O3S
C 0.672 1.230 0.915
H 1.880 2.197 2.512
S -0.066 2.664 0.267
C 1.283 -0.177 -2.288
C 1.545 1.344 1.952
H -0.408 -2.897 -1.261
C -1.729 -0.849 -0.060
H -0.667 -0.861 -2.555
H -3.130 -1.322 1.503
H 1.256 -2.430 -0.888
H 0.165 3.380 -1.801
H -2.047 0.193 -0.082
H 1.764 -1.783 1.595
H -0.530 0.738 -1.833
H -2.287 -1.370 -0.844
H 1.651 3.257 -1.035
O 0.251 3.716 1.179
C -0.104 -0.264 -1.836
C 1.462 -0.764 1.447
H 0.143 -2.883 0.408
N 2.390 -0.125 -2.620
C -2.070 -1.453 1.294
C -0.236 -0.913 -0.442
H -1.856 -2.521 1.333
O -1.422 2.418 -0.110
C 0.223 -2.367 -0.547
C 0.606 -0.179 0.573
H -1.512 -0.967 2.094
N 0.735 2.845 -1.158
O 2.036 0.143 2.288

Rotational constants (GHz): 0.608, 0.437, 0.406

CC[C@@](C)(CC#N)c1nncc(C(=O)O)n1, C10H12N4O2

28
CC[C@@](C)(CC#N)c1nncc(C(=O)O)n1 C10H12N4O2
C -0.074 -0.056 -0.961
C 0.507 -0.904 0.153
C 1.554 -0.026 0.870
H -1.436 -1.793 0.560
N -1.626 0.604 2.580
N -0.940 0.902 -0.598
H -1.364 2.083 -3.690
H 1.506 -2.797 0.406
H 2.922 0.024 2.526
H 0.409 -2.752 -0.977
H 2.739 -1.580 1.833
H 1.961 -1.936 -1.073
C -1.187 -0.246 1.931
N -0.139 0.503 -3.188
C -0.997 1.466 -2.883
N 0.331 -0.275 -2.208
C 2.204 -0.667 2.088
C 1.136 -2.176 -0.407
C -1.406 1.664 -1.564
C -0.625 -1.327 1.120
H 1.472 -0.900 2.861
C -2.384 2.743 -1.183
O -2.680 2.797 0.111
H -2.193 2.104 0.590
H 2.320 0.232 0.135
H 1.073 0.908 1.169
H -0.234 -2.080 1.803
O -2.847 3.488 -2.002

Rotational constants (GHz): 0.817, 0.424, 0.313

CC[C@@](C)(CC(=O)O)c1ccnc([C@@H](C)n2nccn2)c1, C15H20N4O2

41
CC[C@@](C)(CC(=O)O)c1ccnc([C@@H](C)n2nccn2)c1 C15H20N4O2
C -2.439 0.185 -0.908
H 1.463 1.733 -2.733
H -1.642 1.762 -3.144
H -0.749 -2.760 2.530
C -1.055 0.311 -0.854
C -0.462 0.141 0.398
N 1.583 -1.457 2.128
N -2.565 -0.358 1.430
H -1.673 0.059 -3.601
C 0.236 3.001 -1.494
C -1.233 -0.245 1.483
O 0.769 -2.321 -0.629
O 2.485 -0.930 -1.010
C -3.141 -0.118 0.255
C 0.546 -0.799 -2.430
H 1.020 3.728 -1.288
H -0.631 -2.258 4.225
H 3.552 0.909 3.217
H 1.531 1.346 -1.040
H -2.147 -2.026 3.325
H -0.197 -1.545 -2.708
H -2.984 0.312 -1.831
C 1.390 -1.343 -1.307
C -1.022 0.884 -3.315
C -0.185 0.534 -2.084
H 1.202 -0.609 -3.279
C 2.822 -0.971 2.230
H -0.896 0.111 3.565
H -0.397 2.935 -0.609
H -0.368 3.391 -2.311
H 1.234 -2.425 0.220
H -0.361 1.094 -4.156
H 0.606 0.254 0.516
C -1.064 -2.014 3.256
H -4.220 -0.195 0.230
C 0.849 1.648 -1.833
H 3.655 -1.485 1.786
C -0.617 -0.629 2.817
C 2.768 0.231 2.933
N 1.496 0.476 3.255
N 0.838 -0.558 2.762

Rotational constants (GHz): 0.441, 0.289, 0.234

CC[C@@](C)(CC(=O)OCF)[C@@]1(NC)C[C@@H]1CN, C12H23FN2O2

40
CC[C@@](C)(CC(=O)OCF)[C@@]1(NC)C[C@@H]1CN C12H23FN2O2
H 0.340 1.116 -2.599
H -4.915 2.287 0.921
F -3.389 3.363 1.628
C 1.076 2.510 -0.390
H 0.235 1.319 2.528
H 1.765 1.906 -0.978
H 1.205 -1.912 1.319
O -2.237 0.790 2.883
C 1.251 -1.872 0.239
H 1.650 -0.036 -2.867
H 2.563 -3.208 -1.775
H 1.578 -3.965 0.294
C 0.700 -0.603 -0.359
C -4.039 2.160 1.548
H 1.767 0.939 1.753
C 0.754 0.580 1.919
H 0.115 -1.704 -1.931
H 0.020 -3.511 -0.373
H 1.380 -4.263 -2.115
N 1.560 -3.338 -1.750
H -1.227 -1.175 1.457
C -1.380 -0.258 0.887
H 2.664 -1.035 -1.258
C -0.208 1.754 -0.063
C 1.081 -3.250 -0.369
C 0.002 0.383 0.601
H 1.595 2.821 0.516
H -0.809 2.373 0.608
H -0.810 1.614 -0.961
O -3.218 1.235 0.901
N 0.035 -0.740 -1.640
H -1.850 -0.494 -0.065
H 0.803 -0.334 2.508
H -4.272 1.836 2.557
C 0.565 0.063 -2.737
H 0.848 3.410 -0.960
H 0.084 -0.262 -3.657
H 2.810 -0.283 0.392
C 2.196 -0.832 -0.305
C -2.287 0.618 1.696

Rotational constants (GHz): 0.809, 0.256, 0.241